## Conformers, computed (isolated molecules, atoms numbered as in the SMILES, hydrogens last, ±0.1 kcal/mol)

### C#C[C@]1(OC)C[C@](S)(C(=O)Oc2nnco2)[C@H](S)C[C@@H]1[C@H](C)N

{"conformer": "1", "shape": "C2-C3-O4-C5 -54°; C6-C7-S8-H30 -39°; C6-C7-C9-O10 -130°; C7-C9-O11-C12 178°; C9-O11-C12-N13 104°; C2 on C3 axial; O4 on C3 equatorial; S8 on C7 equatorial; C9 on C7 axial; S18 on C17 equatorial; C21 on C20 equatorial", "delta_e_kcal_per_mol": 0.00}
{"conformer": "2", "shape": "C2-C3-O4-C5 -54°; C6-C7-S8-H30 -45°; C6-C7-C9-O10 -131°; C7-C9-O11-C12 171°; C9-O11-C12-N13 -105°; C2 on C3 axial; O4 on C3 equatorial; S8 on C7 equatorial; C9 on C7 axial; S18 on C17 equatorial; C21 on C20 equatorial", "delta_e_kcal_per_mol": 2.33}
{"conformer": "3", "shape": "C2-C3-O4-C5 -50°; C6-C7-S8-H30 169°; C6-C7-C9-O10 52°; C7-C9-O11-C12 179°; C9-O11-C12-N13 -99°; C2 on C3 axial; O4 on C3 equatorial; S8 on C7 equatorial; C9 on C7 axial; S18 on C17 equatorial; C21 on C20 equatorial", "delta_e_kcal_per_mol": 3.74}
{"conformer": "4", "shape": "C2-C3-O4-C5 -55°; C6-C7-S8-H30 -44°; C6-C7-C9-O10 -132°; C7-C9-O11-C12 172°; C9-O11-C12-N13 -105°; C2 on C3 axial; O4 on C3 equatorial; S8 on C7 equatorial; C9 on C7 axial; S18 on C17 equatorial; C21 on C20 equatorial", "delta_e_kcal_per_mol": 3.86}
{"conformer": "5", "shape": "C2-C3-O4-C5 -175°; C6-C7-S8-H30 -41°; C6-C7-C9-O10 -131°; C7-C9-O11-C12 177°; C9-O11-C12-N13 102°; C2 on C3 axial; O4 on C3 equatorial; S8 on C7 equatorial; C9 on C7 axial; S18 on C17 equatorial; C21 on C20 equatorial", "delta_e_kcal_per_mol": 4.29}

### C#C[C@]1(OC)C[C@](S)(C(=O)Oc2nnco2)[C@@H](S)C[C@@H]1[C@@H](C)N

{"conformer": "1", "shape": "C2-C3-O4-C5 -54°; C6-C7-S8-H30 -177°; C6-C7-C9-O10 -141°; C7-C9-O11-C12 175°; C9-O11-C12-N13 104°; C2 on C3 axial; O4 on C3 equatorial; S8 on C7 equatorial; C9 on C7 axial; S18 on C17 axial; C21 on C20 equatorial; hydrogen bond N23-H···O4 2.10 Å", "delta_e_kcal_per_mol": 0.00}
{"conformer": "2", "shape": "C2-C3-O4-C5 -57°; C6-C7-S8-H30 -76°; C6-C7-C9-O10 -137°; C7-C9-O11-C12 170°; C9-O11-C12-N13 -104°; C2 on C3 axial; O4 on C3 equatorial; S8 on C7 equatorial; C9 on C7 axial; S18 on C17 axial; C21 on C20 equatorial; hydrogen bond N23-H···O4 2.12 Å", "delta_e_kcal_per_mol": 0.35}
{"conformer": "3", "shape": "C2-C3-O4-C5 -57°; C6-C7-S8-H30 -70°; C6-C7-C9-O10 -134°; C7-C9-O11-C12 177°; C9-O11-C12-N13 103°; C2 on C3 axial; O4 on C3 equatorial; S8 on C7 equatorial; C9 on C7 axial; S18 on C17 axial; C21 on C20 equatorial", "delta_e_kcal_per_mol": 1.16}
{"conformer": "4", "shape": "C2-C3-O4-C5 170°; C6-C7-S8-H30 -178°; C6-C7-C9-O10 -140°; C7-C9-O11-C12 175°; C9-O11-C12-N13 104°; C2 on C3 axial; O4 on C3 equatorial; S8 on C7 equatorial; C9 on C7 axial; S18 on C17 axial; C21 on C20 equatorial", "delta_e_kcal_per_mol": 2.70}
{"conformer": "5", "shape": "C2-C3-O4-C5 -49°; C6-C7-S8-H30 -142°; C6-C7-C9-O10 118°; C7-C9-O11-C12 -179°; C9-O11-C12-N13 106°; C2 on C3 equatorial; O4 on C3 axial; S8 on C7 axial; C9 on C7 equatorial; S18 on C17 equatorial; C21 on C20 axial", "delta_e_kcal_per_mol": 3.91}

### N#C[C@H](O[C@H]1CCCCOCC1)c1cnoc1

{"conformer": "1", "shape": "C2-C3-O4-C5 -57°; C3-O4-C5-C6 102°; C2-C3-C13-C14 180°", "delta_e_kcal_per_mol": 0.00}
{"conformer": "2", "shape": "C2-C3-O4-C5 69°; C3-O4-C5-C6 77°; C2-C3-C13-C14 -46°", "delta_e_kcal_per_mol": 0.24}
{"conformer": "3", "shape": "C2-C3-O4-C5 -64°; C3-O4-C5-C6 127°; C2-C3-C13-C14 -171°", "delta_e_kcal_per_mol": 1.10}
{"conformer": "4", "shape": "C2-C3-O4-C5 60°; C3-O4-C5-C6 64°; C2-C3-C13-C14 -45°", "delta_e_kcal_per_mol": 1.41}
{"conformer": "5", "shape": "C2-C3-O4-C5 -35°; C3-O4-C5-C6 173°; C2-C3-C13-C14 -23°", "delta_e_kcal_per_mol": 2.61}

### C[C@H](Cc1ccc(N)cc1)OC(=O)CCCl

{"conformer": "1", "shape": "C1-C2-C3-C4 71°; C2-C3-C4-C5 -102°; C6-C7-N8-H25 156°; C1-C2-O11-C12 -156°; C2-O11-C12-O13 1°", "delta_e_kcal_per_mol": 0.00}
{"conformer": "2", "shape": "C1-C2-C3-C4 71°; C2-C3-C4-C5 -103°; C6-C7-N8-H25 -27°; C1-C2-O11-C12 -155°; C2-O11-C12-O13 1°", "delta_e_kcal_per_mol": 0.11}
{"conformer": "3", "shape": "C1-C2-C3-C4 178°; C2-C3-C4-C5 -84°; C6-C7-N8-H25 -27°; C1-C2-O11-C12 -86°; C2-O11-C12-O13 3°", "delta_e_kcal_per_mol": 0.25}
{"conformer": "4", "shape": "C1-C2-C3-C4 178°; C2-C3-C4-C5 -85°; C6-C7-N8-H25 -27°; C1-C2-O11-C12 -85°; C2-O11-C12-O13 2°", "delta_e_kcal_per_mol": 0.25}
{"conformer": "5", "shape": "C1-C2-C3-C4 70°; C2-C3-C4-C5 -107°; C6-C7-N8-H25 155°; C1-C2-O11-C12 -157°; C2-O11-C12-O13 3°", "delta_e_kcal_per_mol": 0.41}

### C=C/C=C(\C#N)C(=O)CC#N

{"conformer": "1", "shape": "C1-C2-C3-C4 -180°; C3-C4-C7-O8 0°; C4-C7-C9-C10 180°", "delta_e_kcal_per_mol": 0.00}
{"conformer": "2", "shape": "C1-C2-C3-C4 179°; C3-C4-C7-O8 -9°; C4-C7-C9-C10 -67°", "delta_e_kcal_per_mol": 0.63}
{"conformer": "3", "shape": "C1-C2-C3-C4 -179°; C3-C4-C7-O8 176°; C4-C7-C9-C10 -61°", "delta_e_kcal_per_mol": 1.66}
{"conformer": "4", "shape": "C1-C2-C3-C4 180°; C3-C4-C7-O8 -179°; C4-C7-C9-C10 -179°", "delta_e_kcal_per_mol": 3.05}
{"conformer": "5", "shape": "C1-C2-C3-C4 20°; C3-C4-C7-O8 1°; C4-C7-C9-C10 180°", "delta_e_kcal_per_mol": 3.61}

### O=C(O)C/N=C/B(O)O

{"conformer": "1", "shape": "O1-C2-O3-H10 1°; O1-C2-C4-N5 16°; C2-C4-N5-C6 -118°; N5-C6-B7-O8 -3°; C6-B7-O8-H14 -1°; hydrogen bond O8-H···N5 2.30 Å", "delta_e_kcal_per_mol": 0.00}
{"conformer": "2", "shape": "O1-C2-O3-H10 -1°; O1-C2-C4-N5 141°; C2-C4-N5-C6 120°; N5-C6-B7-O8 -179°; C6-B7-O8-H14 -179°; hydrogen bond O9-H···N5 2.30 Å", "delta_e_kcal_per_mol": 0.49}
{"conformer": "3", "shape": "O1-C2-O3-H10 1°; O1-C2-C4-N5 -124°; C2-C4-N5-C6 123°; N5-C6-B7-O8 -179°; C6-B7-O8-H14 -180°; hydrogen bond O9-H···N5 2.29 Å", "delta_e_kcal_per_mol": 0.80}
{"conformer": "4", "shape": "O1-C2-O3-H10 2°; O1-C2-C4-N5 -114°; C2-C4-N5-C6 121°; N5-C6-B7-O8 -179°; C6-B7-O8-H14 -180°; hydrogen bond O9-H···N5 2.29 Å", "delta_e_kcal_per_mol": 0.82}
{"conformer": "5", "shape": "O1-C2-O3-H10 2°; O1-C2-C4-N5 -89°; C2-C4-N5-C6 114°; N5-C6-B7-O8 -180°; C6-B7-O8-H14 -1°; hydrogen bond O9-H···N5 2.29 Å", "delta_e_kcal_per_mol": 3.66}